Calculated reaction thermochemistry (isolated molecules, 298.15 K, ±0.7 kcal/mol)

| reaction | type | heat of reaction (kcal/mol) |
| --- | --- | --- |
| C=Cc1coc(OC)n1 + Cl (hydrogen chloride) -> COc1nc(CCCl)co1 | addition of hydrogen chloride to the C=C bond | -12.3 |
| C#CC(N)C(=O)OCOC + [H][H] (hydrogen) -> C=CC(N)C(=O)OCOC | hydrogenation of the C#C bond to C=C | -43.2 |
| COCC1OC1SC + O (water) -> COCC(O)C(O)SC | opening of the epoxide with water | -26.0 |
| C=CC1CCCCSC1S(C)(=O)=O + O (water) -> CC(O)C1CCCCSC1S(C)(=O)=O | addition of water to the C=C bond | -13.4 |
| Cc1nnco1 + ClCl (chlorine) -> ClCc1nnco1 + Cl (hydrogen chloride) | chlorination of a saturated carbon | -22.8 |
| COC1CC(S(C)(=O)=O)C(=O)O1 + ClCl (chlorine) -> COC1CC(Cl)(S(C)(=O)=O)C(=O)O1 + Cl (hydrogen chloride) | chlorination of a saturated carbon | -22.7 |
| CC(=N)OCC1CO1 + [H][H] (hydrogen) -> CC(N)OCC1CO1 | hydrogenation of the C=N bond | -14.1 |
| CC(C)c1cnccc1C(N)=O + ClCl (chlorine) -> CC(C)(Cl)c1cnccc1C(N)=O + Cl (hydrogen chloride) | chlorination of a saturated carbon | -28.2 |
| COCNC(=O)O + CN (methylamine) -> CNC(=O)NCOC + O (water) | condensation of the acid with methylamine | -4.4 |
| CN(C)C1CC(=O)N(C(N)=O)C1 + ClCl (chlorine) -> CN(CCl)C1CC(=O)N(C(N)=O)C1 + Cl (hydrogen chloride) | chlorination of a saturated carbon | -33.4 |
| c1ccc(Cc2ccc(-c3ccccc3)s2)cc1 + ClCl (chlorine) -> Clc1cc(Cc2ccccc2)sc1-c1ccccc1 + Cl (hydrogen chloride) | chlorination of the aromatic ring | -27.5 |
| O=C(NCO)c1cccc(Br)c1 + Cl (hydrogen chloride) -> O=C(NCO)c1cccc(Cl)c1 + Br (hydrogen bromide) | exchange of bromine for chlorine | 1.1 |